Calculated forces (hartree/bohr, ±0.00018) and positions (bohr), distorted molecules. Atoms in the order of the SMILES, hydrogens last

C=C[C@@H]1CCN([N+](=O)[O-])C1:

Energy above the relaxed shape: 0.0150 hartree

atom Fx Fy Fz x y z
C1 -0.0234 0.0292 -0.0029 -5.562 0.393 2.337
C2 0.0105 -0.0239 0.0022 -3.619 1.179 0.962
C3 -0.0205 0.0072 0.0311 -1.085 -0.121 0.915
C4 0.0053 -0.0081 0.0323 1.099 1.673 1.537
C5 0.0157 0.0341 0.0168 3.427 0.216 0.581
N6 -0.0022 -0.0197 -0.0179 2.361 -1.327 -1.346
N7 0.0692 0.0203 -0.0065 3.710 -1.784 -3.441
O8 -0.0602 -0.0136 0.0028 6.130 -1.351 -3.319
O9 -0.0079 -0.0051 0.0027 2.634 -2.468 -5.349
C10 0.0210 0.0322 -0.0268 -0.389 -1.149 -1.596
H11 0.0007 -0.0120 0.0082 -5.420 -1.138 3.623
H12 0.0172 -0.0144 0.0001 -7.366 1.488 2.300
H13 -0.0019 0.0167 -0.0099 -3.839 2.692 -0.328
H14 0.0023 0.0094 -0.0090 -1.129 -1.682 2.331
H15 0.0004 -0.0089 -0.0174 1.188 2.149 3.600
H16 -0.0015 0.0061 -0.0124 0.887 3.477 0.630
H17 -0.0083 -0.0128 0.0040 4.860 1.534 -0.212
H18 -0.0033 0.0003 -0.0055 4.341 -0.884 2.084
H19 -0.0003 -0.0113 0.0140 -0.803 0.209 -3.182
H20 -0.0130 -0.0258 -0.0058 -1.155 -2.911 -2.057

N/N=C\c1ccc(N)cc1:

Energy above the relaxed shape: 0.1586 hartree

atom Fx Fy Fz x y z
N1 -0.0326 0.0082 -0.0346 -3.915 -4.374 -1.865
N2 0.0126 0.0241 -0.0031 -1.588 -5.346 -2.556
C3 -0.0519 0.0093 0.0482 0.395 -3.939 -2.186
C4 -0.0845 -0.1474 -0.0651 0.685 -1.510 -0.554
C5 -0.0855 -0.0972 0.0331 -1.099 -0.762 1.065
C6 -0.1406 0.0714 0.1684 -0.622 1.341 2.194
C7 0.1717 0.1434 -0.0662 1.101 2.965 1.796
N8 -0.1643 -0.1245 0.1100 1.550 5.594 2.754
C9 -0.0451 -0.0656 0.0032 2.981 2.283 -0.006
C10 0.1019 0.1621 0.0110 2.625 -0.237 -1.113
H11 0.0030 -0.0259 0.0021 -4.019 -2.392 -2.003
H12 0.0208 0.0133 0.0282 -5.205 -5.123 -3.211
H13 0.0476 -0.0171 -0.0145 1.987 -5.007 -2.421
H14 0.0459 0.0324 -0.0253 -2.810 -2.059 1.808
H15 0.0291 -0.0378 -0.0586 -1.998 2.290 4.103
H16 0.0677 0.0765 -0.0684 2.526 6.738 1.945
H17 0.0596 -0.0165 -0.0347 -0.169 6.315 3.742
H18 0.0175 0.0153 -0.0031 4.417 3.464 -0.690
H19 0.0271 -0.0241 -0.0306 3.783 -0.466 -2.654

C#C[C@@H](C=C)O/C=C/c1ccc(C(F)(F)F)cc1:

Energy above the relaxed shape: 0.3501 hartree

atom Fx Fy Fz x y z
C1 0.0542 -0.0866 0.1476 -5.308 5.626 -0.817
C2 -0.0525 0.0737 -0.1298 -4.553 4.422 1.248
C3 0.0792 0.0202 0.0948 -3.528 3.297 3.492
C4 -0.0211 0.0539 -0.1919 -4.721 4.030 6.434
C5 -0.0987 0.0448 -0.0516 -6.234 5.949 6.460
O6 -0.0300 -0.0991 -0.0388 -3.372 0.736 3.818
C7 0.0058 0.1471 0.0352 -2.082 -0.919 2.038
C8 0.0424 0.0916 -0.0984 -0.138 0.032 0.852
C9 -0.0713 -0.0840 0.0106 1.904 -0.956 -0.868
C10 0.0634 -0.0762 0.0611 2.232 -0.204 -3.372
C11 0.0287 -0.1149 -0.0314 4.082 -1.455 -4.688
C12 0.0065 0.0621 0.0464 4.690 -4.229 -3.977
C13 -0.0072 0.1061 -0.0924 6.543 -5.916 -5.379
F14 -0.0020 0.0013 0.0086 7.745 -7.810 -4.469
F15 -0.0078 -0.0386 0.0460 8.326 -4.035 -6.665
F16 -0.0038 -0.0359 0.0122 5.341 -6.459 -7.581
C17 0.1463 -0.1684 -0.1552 3.876 -4.967 -1.477
C18 -0.1351 0.1438 0.2173 2.403 -3.606 -0.369
H19 -0.0065 0.0079 -0.0143 -6.219 6.147 -2.487
H20 -0.0496 0.0170 -0.0212 -1.271 3.720 3.867
H21 0.0627 -0.0664 0.1066 -3.916 3.304 7.850
H22 0.0522 -0.0314 0.0576 -7.475 6.879 4.480
H23 0.0087 0.0091 0.0128 -7.403 6.375 8.065
H24 -0.0242 -0.1284 0.0360 -1.930 -2.706 2.221
H25 -0.0017 -0.0106 0.0314 -0.300 2.035 0.096
H26 -0.0368 0.1128 -0.0378 1.769 1.476 -3.858
H27 -0.0109 0.0113 0.0088 4.935 -1.023 -6.524
H28 -0.0159 0.0297 0.0069 4.518 -6.975 -1.042
H29 0.0250 0.0080 -0.0770 1.659 -4.122 2.005

CS(=O)(=O)[C@@H]1CN1C(N)=O:

Energy above the relaxed shape: 0.0913 hartree

atom Fx Fy Fz x y z
C1 0.0000 0.0002 0.0005 3.371 -2.130 -2.578
S2 0.0011 -0.0001 -0.0010 0.357 -3.315 -1.805
O3 -0.0004 0.0001 -0.0001 -1.327 -2.779 -3.853
O4 -0.0003 0.0004 0.0003 0.612 -5.837 -0.858
C5 0.0011 0.0014 0.0026 -0.523 -1.389 0.786
C6 -0.0018 -0.0001 -0.0004 -3.100 -0.287 0.827
N7 -0.0057 0.0138 -0.0007 -0.885 1.242 0.183
C8 0.0792 -0.0805 0.0162 0.063 2.980 1.990
N9 -0.2245 0.0188 -0.1484 -0.997 5.008 2.531
O10 0.0431 -0.0395 0.0047 1.932 2.585 3.245
H11 -0.0002 0.0001 -0.0001 4.607 -2.340 -0.951
H12 0.0000 -0.0003 -0.0002 4.042 -3.267 -4.151
H13 0.0000 0.0000 0.0000 3.179 -0.163 -3.127
H14 0.0000 0.0004 -0.0003 0.419 -1.857 2.542
H15 0.0002 -0.0001 -0.0001 -3.933 0.000 2.672
H16 0.0002 0.0003 0.0004 -4.361 -0.666 -0.733
H17 0.0578 0.1034 0.0508 -0.589 6.581 3.047
H18 0.0502 -0.0183 0.0756 -2.519 5.514 0.662